# Acidities (calculated, isolated molecules, 298.15 K, ±2 kJ/mol)

## CC(=O)NC(CO)C(=O)NCc1ccccc1

ion formed: atom | deprotonation enthalpy (kJ/mol)
CC(=O)[N-]C(CO)C(=O)NCc1ccccc1: N | 1421.5
CC(=O)NC(CO)C(=O)[N-]Cc1ccccc1: N | 1424.5
CC(=O)N[C-](CO)C(=O)NCc1ccccc1: C | 1489.9
[CH2-]C(=O)NC(CO)C(=O)NCc1ccccc1: C | 1499.9

## CC(=O)C(O)C(=O)OCO

CC(=O)[C-](O)C(=O)OCO: C | 1399.3
[CH2-]C(=O)C(O)C(=O)OCO: C | 1456.9
CC(=O)C([O-])C(=O)OCO: O | 1483.9

## CN(C)COc1cccc(O)c1

CN(C)COc1cccc([O-])c1: O | 1453.8

## C=CNC(=O)NC

C=C[N-]C(=O)NC: N | 1472.1
C=CNC(=O)[N-]C: N | 1479.4

## C=CC(F)NC=CC(F)(F)F

C=CC(F)[N-]C=CC(F)(F)F: N | 1449.8

## COc1ccc(S(C)(=O)=O)n1[Si](C)(CCCO)CP(C)C

[CH2-]S(=O)(=O)c1ccc(OC)n1[Si](C)(CCCO)CP(C)C: C | 1481.1